**Computed conformers of CC#C/C=C\[C@H]1C[C@@H]1c1ccc(Cl)cc1 (gas phase, atoms numbered as in the SMILES, hydrogens last, ±0.4 kJ/mol)**

conformer: shape | energy above the lowest (kJ/mol)
- 1: C4-C5-C6-C7 152°; C7-C8-C9-C10 63° | 0.00
- 2: C4-C5-C6-C7 -33°; C7-C8-C9-C10 -29° | 4.50
- 3: C4-C5-C6-C7 -32°; C7-C8-C9-C10 -27° | 4.60
- 4: C4-C5-C6-C7 -120°; C7-C8-C9-C10 -121° | 4.61
- 5: C4-C5-C6-C7 -36°; C7-C8-C9-C10 -128° | 8.96